## Electron affinities of radicals (computed, isolated molecules, 298.15 K, ±0.4 kcal/mol)

radical,anion,electron affinity (kcal/mol)
CO[CH]C(=O)O,CO[CH-]C(=O)O,32.3
COCC([O])=O,COCC(=O)[O-],83.4